Calculated enthalpies of isomers (gas phase, 298.15 K)

C8H15NO2 (±0.5 kcal/mol):

isomer: ΔH relative to the lowest isomer listed (kcal/mol)
CC[C@@H]1CCCN[C@H]1C(=O)O: 0.0
C=CCN(C(=O)O)C(C)(C)C: 10.3
CO[C@@H]1CC(=O)N(C(C)C)C1: 12.7
COC(=O)[C@@H]1CCCCNC1: 16.1
C=C(C)CC(=O)C[C@@H](O)CN: 27.0
CC(C)COCOCCC#N: 32.5
C=CCCOC(=N)CCCO: 37.0
CC(=O)C/C(=N\O)C(C)(C)C: 42.6

C7H10O2 (±0.19 kcal/mol):

C=C(/C=C\O)CC(C)=O: 0.0
C=C(/C=C/O)CC(C)=O: 2.0